## Calculated geometry (gas phase, Å, at the energy minimum)

25
C8H13F3O
F -2.019 2.566 3.134
H 0.803 1.206 -1.397
C 1.250 -0.886 -1.533
C 0.672 0.377 0.580
H 2.296 -0.874 -1.213
H -1.891 0.441 1.617
C -2.328 2.483 1.832
H 1.739 0.487 0.790
H 0.211 2.478 0.722
C 1.484 -3.440 -1.619
C 0.666 -2.245 -1.204
H 0.222 1.638 2.261
H -0.578 0.143 -1.164
H 0.952 -4.355 -1.382
O -0.406 -2.366 -0.652
H -1.941 1.355 0.115
H 1.276 -0.815 -2.624
F -2.059 3.681 1.291
H 0.349 -0.554 1.050
C 0.478 0.274 -0.928
H 2.445 -3.427 -1.103
C -0.074 1.547 1.215
C -1.586 1.375 1.144
H 1.694 -3.397 -2.688
F -3.654 2.308 1.755
SMILES: CC(=O)CCCCCC(F)(F)F

20
C7H10O3
H -0.077 -2.848 0.906
H 0.335 -1.730 -1.575
C -0.052 -0.885 -1.032
H 2.187 -0.854 1.059
C -0.349 0.420 -1.555
H -0.190 3.228 -1.864
H -0.241 0.771 -2.565
O -0.824 0.381 0.636
C -1.210 3.152 -1.485
H -1.853 2.716 -2.250
H 2.238 -2.606 1.349
H -1.576 4.133 -1.207
C -0.263 -1.873 1.372
O -1.243 2.367 -0.302
C -0.807 1.122 -0.484
H 2.717 -1.478 2.637
H -1.201 -1.923 1.922
C 2.033 -1.634 1.809
C -0.354 -0.866 0.287
O 0.728 -1.593 2.342
SMILES: COCc1ccc(OC)o1

23
C9H9Cl2NO2
C 0.666 -2.987 0.986
C 1.145 -1.740 0.621
H -0.676 1.373 -1.466
C -0.769 1.966 0.570
H -1.641 -0.522 -0.884
O 2.133 2.673 -1.084
C -1.470 -2.445 0.019
H -2.486 -2.725 -0.216
H 0.827 4.449 -1.708
C -0.985 -1.195 -0.351
C 0.934 2.688 -1.097
H -1.369 1.133 0.925
N 0.868 0.387 -0.470
C -0.645 -3.336 0.684
C 0.331 -0.826 -0.058
C 0.042 1.544 -0.659
H 1.302 -3.686 1.508
O 0.202 3.747 -1.485
H -1.404 2.816 0.342
H 2.165 -1.468 0.859
Cl 0.306 2.438 1.908
H 1.773 0.611 -0.089
Cl -1.247 -4.894 1.145
SMILES: O=C(O)[C@H](CCl)Nc1ccc(Cl)cc1

23
C12H9NO
H -0.398 -2.140 0.479
C -1.221 -1.444 0.527
H -1.891 1.842 0.029
N 1.389 -0.415 0.182
H -4.123 1.093 0.724
C 2.618 -0.052 -0.190
C 0.355 0.317 -0.250
H -0.311 1.972 -1.458
C 3.712 -0.917 0.331
H -4.517 -1.281 1.302
C -2.484 -1.863 0.923
C -3.535 -0.954 0.990
C 0.542 1.423 -1.088
H -2.648 -2.900 1.178
H 1.984 2.637 -2.113
C 1.826 1.789 -1.463
C -2.054 0.798 0.258
H 3.924 1.268 -1.252
H 3.363 -1.757 0.951
C -3.316 0.378 0.660
O 4.882 -0.726 0.100
C -0.995 -0.109 0.183
C 2.899 1.041 -1.001
SMILES: O=Cc1cccc(-c2ccccc2)n1